Computed positions (Å), relaxed molecules. Atoms in no particular order

Positions:
C1 -0.68 -0.51 0.31
C2 -0.17 0.52 -0.62
H3 -0.58 1.51 -0.44
O4 1.96 -0.20 0.07
H5 -0.34 0.24 -1.66
O6 1.82 1.63 -1.08
N7 1.34 0.67 -0.52
C8 -1.40 -0.18 1.36
O9 -0.41 -1.84 0.07
H10 0.54 -1.96 0.25
O11 -2.08 0.12 2.26

SMILES: O=C=C(O)C[N+](=O)[O-]


Positions:
H1 -3.02 1.61 -0.18
H2 -1.87 -0.36 -1.49
H3 0.78 -0.12 2.07
O4 -0.03 1.49 0.52
H5 3.29 -2.58 0.05
H6 1.66 -3.26 -0.10
H7 0.61 -1.88 1.84
P8 1.66 -0.78 -0.09
C9 -0.99 -0.14 -0.90
H10 2.48 -2.58 -1.51
H11 -2.20 2.23 -1.58
C12 0.05 -1.00 -0.89
C13 -2.11 2.12 -0.50
H14 -1.21 3.90 -0.24
H15 -1.83 3.30 1.11
C16 1.25 -1.02 1.69
H17 2.19 -1.18 2.22
C18 2.32 -2.47 -0.44
N19 -2.02 3.42 0.13
H20 -0.06 -1.89 -1.50
C21 -0.95 1.17 -0.22

SMILES: CP(C)/C=C\C(=O)CN


Positions:
H1 -1.89 0.27 2.93
C2 0.91 -1.42 -0.45
H3 0.35 -2.34 -0.22
H4 -0.70 -0.31 -1.22
O5 2.11 -1.45 -0.62
C6 -1.88 -0.04 1.06
H7 2.18 0.21 -2.05
C8 0.93 1.05 -0.87
H9 1.68 1.23 -0.10
O10 1.52 0.90 -2.14
O11 -2.54 0.11 2.24
C12 0.08 -0.15 -0.47
H13 0.09 0.21 1.72
C14 -0.56 0.02 0.87
H15 0.29 1.93 -0.92
H16 -2.57 -0.22 0.25

SMILES: O=C[C@@H](/C=C/O)CO


Positions:
S1 -1.76 1.58 -0.92
O2 2.06 -1.09 -0.07
H3 -1.53 -1.59 0.79
C4 -1.16 -0.57 0.78
H5 0.22 1.43 1.99
C6 0.26 -0.57 1.37
C7 -1.51 1.42 -2.61
C8 -1.05 0.18 -2.93
H9 2.89 0.35 1.61
H10 0.24 -1.04 2.35
H11 -0.54 -1.68 -1.82
H12 -0.83 -0.14 -3.93
H13 1.02 1.20 0.44
H14 -1.78 0.02 1.45
O15 0.72 -2.69 0.51
H16 -1.73 2.24 -3.27
C17 -1.23 -0.03 -0.62
H18 2.45 1.64 2.48
N19 1.09 -1.52 0.54
C20 0.91 0.79 1.45
C21 -0.89 -0.66 -1.78
N22 2.16 0.72 2.20

SMILES: NC[C@@H](Cc1cccs1)[N+](=O)[O-]


Positions:
O1 -1.22 0.62 0.45
H2 0.67 1.44 -2.10
H3 1.43 0.91 0.69
C4 1.59 -0.15 0.91
H5 2.49 -0.23 1.52
H6 1.24 -0.52 -0.95
H7 -1.89 2.38 -1.11
C8 -0.88 -0.70 0.89
H9 -0.12 0.27 -2.94
Si10 -1.45 0.97 -1.12
H11 -2.46 0.08 -1.73
H12 0.60 -1.70 2.02
H13 -1.71 -1.07 1.49
C14 0.40 -0.68 1.70
O15 1.83 -0.89 -0.27
H16 0.25 -0.07 2.59
N17 -0.02 0.72 -2.05
H18 -0.76 -1.37 0.03

SMILES: N[SiH2]OCCCO


Positions:
H1 -2.20 3.90 -0.68
O2 1.90 1.61 0.35
H3 -0.88 2.55 -3.09
H4 -1.36 -4.05 0.65
H5 1.51 -3.91 0.00
H6 -0.64 4.22 -2.63
C7 0.27 2.83 -1.33
H8 -2.48 2.24 -1.19
C9 -0.87 3.23 -2.24
C10 0.94 1.01 -0.05
C11 -0.44 -3.78 1.16
H12 1.58 -0.26 2.09
H13 1.73 -2.72 2.17
H14 -0.11 -4.62 1.78
C15 1.53 -0.87 1.18
H16 1.23 2.87 -1.83
H17 0.35 -2.68 -0.55
H18 -0.59 -2.51 3.04
C19 -2.22 3.23 -1.54
C20 0.73 -3.23 0.31
C21 -0.42 -2.46 1.97
H22 0.31 3.47 -0.44
C23 1.03 -2.25 1.47
O24 0.03 1.48 -0.90
H25 -3.00 3.57 -2.22
H26 2.52 -0.89 0.73
O27 0.62 -0.24 0.26
H28 -1.08 -1.73 1.52

SMILES: CCCOC(=O)OCC1CCC1


Positions:
F1 1.12 2.69 -1.09
C2 0.14 -1.27 0.60
C3 -1.29 2.61 -1.38
H4 -0.62 1.80 0.56
H5 -0.16 -3.35 1.10
H6 -1.72 -1.88 -0.24
C7 -0.90 1.48 -0.44
C8 0.04 1.96 -1.50
S9 1.41 -0.12 0.83
C10 0.49 -2.49 1.14
H11 3.36 -0.98 2.00
C12 1.77 -2.48 1.74
H13 -2.53 0.16 -1.07
H14 0.28 1.31 -2.33
H15 -2.03 2.39 -2.14
C16 -1.57 0.17 -0.56
H17 -1.29 3.61 -0.98
C18 2.39 -1.27 1.64
H19 2.22 -3.34 2.21
C20 -1.11 -1.00 -0.09

SMILES: F[C@@H]1C[C@H]1/C=C\c1cccs1


Positions:
H1 -0.71 2.98 0.18
H2 0.91 -4.01 0.66
H3 -2.90 -0.59 1.05
H4 0.11 3.08 -2.91
N5 -2.40 0.85 -1.62
C6 -0.84 -1.16 1.23
H7 2.11 -0.52 -1.72
H8 -1.77 0.74 0.96
H9 -0.54 0.13 2.92
H10 -0.85 -0.17 -2.69
H11 1.11 1.80 -3.58
H12 -2.46 -1.24 -1.26
C13 0.80 -1.55 2.98
C14 0.93 2.39 -2.69
H15 2.85 0.71 -0.70
C16 -0.42 -2.33 0.61
C17 -1.93 -0.29 0.64
C18 0.21 2.40 0.27
H19 1.27 -1.23 3.90
C20 -1.00 0.32 -1.73
Si21 0.51 1.31 -1.22
H22 1.74 -0.46 0.01
H23 2.01 -3.31 2.77
H24 -0.88 -2.64 -0.32
H25 0.17 1.83 1.19
H26 1.03 3.12 0.35
C27 -0.22 -0.78 2.43
C28 1.93 0.15 -0.87
H29 1.82 2.99 -2.49
H30 -2.39 1.65 -0.99
C31 -2.01 -0.34 -0.86
C32 1.21 -2.71 2.35
C33 0.60 -3.10 1.16

SMILES: C[Si](C)(C)[C@@H]1N[C@@H]1Cc1ccccc1